Bond lengths and angles (calculated, isolated molecules, atoms numbered as in the SMILES, hydrogens last)

FC(F)/C=C\[C@H]1C[C@@H]1F:

bond	length (Å)
F1-C2	1.366
C2-F3	1.360
C2-C4	1.488
C4=C5	1.334
C5-C6	1.484
C6-C7	1.521
C7-C8	1.484
C8-F9	1.366
C8-C6	1.490

angle	value (degrees)
F1-C2-F3	106.5
F1-C2-C4	110.3
F3-C2-C4	109.2
C2-C4-C5	124.6
C4-C5-C6	126.7
C5-C6-C7	123.1
C5-C6-C8	119.2
C7-C6-C8	59.0
C6-C7-C8	59.4
C7-C8-F9	117.7
C7-C8-C6	61.5
F9-C8-C6	117.3

O=C(CC1CC1)NCC(F)(F)F:

bond	length (Å)
O1=C2	1.216
C2-C3	1.517
C3-C4	1.505
C4-C5	1.499
C5-C6	1.503
C2-N7	1.366
N7-C8	1.433
C8-C9	1.511
C9-F10	1.335
C9-F11	1.331
C9-F12	1.344
C6-C4	1.510

angle	value (degrees)
O1-C2-C3	122.0
O1-C2-N7	122.6
C3-C2-N7	115.5
C2-C3-C4	116.4
C3-C4-C5	119.1
C3-C4-C6	119.5
C5-C4-C6	59.9
C4-C5-C6	60.4
C5-C6-C4	59.7
C2-N7-C8	121.3
N7-C8-C9	111.4
C8-C9-F10	110.7
C8-C9-F11	112.4
C8-C9-F12	111.0

C#C[C@H]1CN(Cl)CCO1:

bond	length (Å)
C1#C2	1.204
C2-C3	1.459
C3-C4	1.528
C4-N5	1.463
N5-Cl6	1.743
N5-C7	1.463
C7-C8	1.516
C8-O9	1.417
O9-C3	1.418

angle	value (degrees)
C1-C2-C3	178.0
C2-C3-C4	110.4
C2-C3-O9	108.7
C4-C3-O9	110.6
C3-C4-N5	107.4
C4-N5-Cl6	108.1
C4-N5-C7	109.5
Cl6-N5-C7	108.6
N5-C7-C8	107.2
C7-C8-O9	111.1
C8-O9-C3	110.2

CC(C)(C)[C@H](N)C(=O)OCN:

bond	length (Å)
C1-C2	1.527
C2-C3	1.528
C2-C4	1.527
C2-C5	1.551
C5-N6	1.457
C5-C7	1.520
C7=O8	1.210
C7-O9	1.339
O9-C10	1.462
C10-N11	1.415

angle	value (degrees)
C1-C2-C3	109.1
C1-C2-C4	109.4
C1-C2-C5	107.8
C3-C2-C4	109.4
C3-C2-C5	110.1
C4-C2-C5	110.9
C2-C5-N6	110.9
C2-C5-C7	111.1
N6-C5-C7	111.3
C5-C7-O8	123.8
C5-C7-O9	112.7
O8-C7-O9	123.5
C7-O9-C10	114.7
O9-C10-N11	115.2

C[C@H](c1nnno1)[C@H]1CC[C@H]2CCCC[C@@H]2N1:

bond	length (Å)
C1-C2	1.528
C2-C3	1.486
C3:N4	1.299
N4:N5	1.379
N5:N6	1.246
N6:O7	1.428
C2-C8	1.544
C8-C9	1.534
C9-C10	1.525
C10-C11	1.523
C11-C12	1.524
C12-C13	1.525
C13-C14	1.525
C14-C15	1.525
C15-C16	1.520
C16-N17	1.463
O7:C3	1.327
N17-C8	1.462
C16-C11	1.530

angle	value (degrees)
C1-C2-C3	110.2
C1-C2-C8	111.8
C3-C2-C8	109.9
C2-C3-N4	127.7
C2-C3-O7	119.6
N4-C3-O7	112.7
C3-N4-N5	104.1
N4-N5-N6	112.3
N5-N6-O7	106.9
N6-O7-C3	104.0
C2-C8-C9	112.6
C2-C8-N17	109.0
C9-C8-N17	112.9
C8-C9-C10	111.8

CCO[C@H](C(N)=O)[C@@H](c1ccc2c(C)cnnc2n1)[C@H](Cl)NC:

bond	length (Å)
C1-C2	1.508
C2-O3	1.425
O3-C4	1.414
C4-C5	1.532
C5-N6	1.352
C5=O7	1.217
C4-C8	1.531
C8-C9	1.516
C9:C10	1.424
C10:C11	1.363
C11:C12	1.416
C12:C13	1.410
C13-C14	1.497
C13:C15	1.373
C15:N16	1.358
N16:N17	1.300
N17:C18	1.363
C18:N19	1.360
C8-C20	1.531
C20-Cl21	1.918
C20-N22	1.382
N22-C23	1.448
N19:C9	1.314
C18:C12	1.408

angle	value (degrees)
C1-C2-O3	108.1
C2-O3-C4	112.2
O3-C4-C5	110.7
O3-C4-C8	106.7
C5-C4-C8	110.7
C4-C5-N6	113.8
C4-C5-O7	122.2
N6-C5-O7	123.9
C4-C8-C9	115.4
C4-C8-C20	110.7
C9-C8-C20	110.8
C8-C9-C10	122.6
C8-C9-N19	114.4
C10-C9-N19	122.8